Conformers, calculated (isolated molecules, atoms numbered as in the SMILES, hydrogens last, ±0.1 kcal/mol)

CN(C)c1ccnnc1/C=N/[C@H]1CCCc2cscc21

conformer	shape	relative energy (kcal/mol)
1	C1-N2-C4-C5 -138°; N8-C9-C10-N11 -163°; C10-N11-C12-C13 123°	0.00
2	C1-N2-C4-C5 -136°; N8-C9-C10-N11 -162°; C10-N11-C12-C13 131°	0.25
3	C1-N2-C4-C5 -121°; N8-C9-C10-N11 50°; C10-N11-C12-C13 135°	2.97
4	C1-N2-C4-C5 -122°; N8-C9-C10-N11 39°; C10-N11-C12-C13 116°	3.57

CN(C)c1ccnnc1/C=N\[C@H]1CCCc2cscc21

conformer	shape	relative energy (kcal/mol)
1	C1-N2-C4-C5 -7°; N8-C9-C10-N11 111°; C10-N11-C12-C13 131°	0.00
2	C1-N2-C4-C5 -6°; N8-C9-C10-N11 111°; C10-N11-C12-C13 141°	0.29
3	C1-N2-C4-C5 5°; N8-C9-C10-N11 -103°; C10-N11-C12-C13 110°	0.85

CN(C)c1ccnnc1/N=C/[C@]1(C)CCc2nnoc2S1

conformer	shape	relative energy (kcal/mol)
1	C1-N2-C4-C5 132°; N8-C9-N10-C11 -39°; N10-C11-C12-C13 8°	0.00
2	C1-N2-C4-C5 2°; N8-C9-N10-C11 -38°; N10-C11-C12-C13 -126°	0.40
3	C1-N2-C4-C5 6°; N8-C9-N10-C11 -38°; N10-C11-C12-C13 110°	0.64
4	C1-N2-C4-C5 7°; N8-C9-N10-C11 35°; N10-C11-C12-C13 119°	1.08
5	C1-N2-C4-C5 -148°; N8-C9-N10-C11 -40°; N10-C11-C12-C13 -10°	1.56

CN(C)c1ccnnc1/N=C\[C@]1(C)CCc2nnoc2S1

conformer	shape	relative energy (kcal/mol)
1	C1-N2-C4-C5 131°; N8-C9-N10-C11 71°; N10-C11-C12-C13 -94°	0.00
2	C1-N2-C4-C5 -5°; N8-C9-N10-C11 66°; N10-C11-C12-C13 36°	1.56